## Electron affinities of radicals (calculated, gas phase, 298.15 K, ±2 kJ/mol)

radical: anion; electron affinity (kJ/mol)
- [C]#CC1CC1C=C: [C-]#CC1CC1C=C; 284
- [C]#CC=CC1CC1OC: [C-]#CC=CC1CC1OC; 291
- [C]#CCC1CC1C=CC: [C-]#CCC1CC1C=CC; 296
- [C]#CCC1CC1C=CO: [C-]#CCC1CC1C=CO; 332
- C#CCC1CC1C=C[O]: C#CCC1CC1C=C[O-]; 181